Computed positions (Å) and forces (eV/Å, ±0.009), one bond to hydrogen stretched or pressed. Atoms in the order of the SMILES, hydrogens last

molecule                bond    relaxed length (Å)  length (Å)  force on H, away from its neighbour (eV/Å)  energy above the relaxed shape (eV)
N#C/C=C\C(=O)Cc1ccccc1  C7–H16  1.09                1.20        -2.67                                       0.16

N#C/C=C\C(=O)Cc1ccccc1

atom  x (Å)  y (Å)  z (Å)  Fx (eV/Å)  Fy (eV/Å)  Fz (eV/Å)
N1    -2.05  0.36   -2.71  0.07       0.05       0.00
C2    -0.99  0.80   -2.57  -0.10      -0.01      -0.03
C3    0.30   1.40   -2.45  0.05       -0.01      0.02
C4    1.39   0.82   -1.93  -0.03      -0.01      -0.01
C5    1.57   -0.56  -1.39  -0.02      0.01       -0.07
O6    2.71   -1.00  -1.36  -0.05      0.00       0.01
C7    0.41   -1.34  -0.84  -1.80      -0.09      -1.53
C8    -0.08  -0.71  0.45   -0.11      -0.01      -0.12
C9    0.83   -0.47  1.48   0.03       0.00       0.00
C10   0.40   0.10   2.67   -0.01      0.00       0.02
C11   -0.94  0.43   2.85   0.04       -0.01      0.00
C12   -1.85  0.19   1.82   -0.04      0.01       -0.02
C13   -1.42  -0.38  0.63   0.01       -0.01      0.01
H14   0.37   2.40   -2.84  0.00       0.00       0.00
H15   2.32   1.39   -1.94  0.00       0.00       0.00
H16   -0.49  -1.39  -1.63  2.02       0.08       1.75
H17   0.77   -2.35  -0.66  -0.06      -0.02      -0.06
H18   1.87   -0.73  1.35   0.01       0.00       0.00
H19   1.11   0.29   3.47   -0.01      0.00       -0.01
H20   -1.28  0.88   3.77   -0.01      0.00       0.01
H21   -2.89  0.44   1.95   0.00       0.00       0.00
H22   -2.13  -0.56  -0.17  0.01       0.01       0.02